# Vibrations of C[C@@]1(CS[C@H]2C[C@@H](/C=N/O)CN2C(=O)O)CCNC1, C12H21N3O3S (calculated, isolated molecules, harmonic)

Harmonic vibrations (cm^-1): 23, 48, 61, 82, 108, 115, 128, 146, 168, 183, 192, 207, 219, 224, 264, 286, 310, 330, 348, 373, 386, 397, 413, 444, 445, 492, 534, 570, 595, 599, 648, 714, 726, 766, 776, 787, 826, 850, 862, 879, 893, 915, 937, 944, 947, 952, 960, 966, 1001, 1013, 1032, 1043, 1064, 1086, 1101, 1125, 1130, 1141, 1160, 1194, 1207, 1220, 1234, 1241, 1262, 1271, 1276, 1279, 1290, 1296, 1311, 1314, 1326, 1329, 1335, 1341, 1386, 1393, 1400, 1413, 1430, 1450, 1467, 1494, 1501, 1503, 1504, 1508, 1516, 1523, 1529, 1703, 1759, 2984, 2994, 3021, 3030, 3055, 3071, 3080, 3083, 3098, 3100, 3104, 3112, 3123, 3126, 3128, 3132, 3134, 3146, 3188, 3524, 3844
Zero-point energy: 213.3 kcal/mol
Entropy at 298.15 K (vibrations below 60 cm^-1 counted as 60): 581.2 J/(mol K)
Rotational constants (GHz): 0.566, 0.226, 0.199